Torsional profiles, computed (isolated molecules, the rest relaxed at each angle, atoms numbered as in the SMILES, hydrogens last, machine-learned potential, ±0.1 kcal/mol)

O=[N+]([O-])CN=C=S

O1-N2-C4-N5 angle (degrees)  relative energy (kcal/mol)
0                            0.0
30                           0.3
60                           1.4
90                           2.5
120                          1.4
150                          0.4
180                          0.0
210                          0.4
240                          1.4
270                          2.5
300                          1.4
330                          0.3

CCCP

C1-C2-C3-P4 angle (degrees)  relative energy (kcal/mol)
0                            5.0
30                           2.6
60                           0.4
90                           1.3
120                          2.8
150                          1.2
180                          0.0
210                          1.2
240                          2.8
270                          1.3
300                          0.4
330                          2.6

C[Si](C)(C)/C=N/N

C1-Si2-C5-N6 angle (degrees)  relative energy (kcal/mol)
0                             0.0
30                            0.2
60                            0.5
90                            0.2
120                           0.0
150                           0.2
180                           0.5
210                           0.2
240                           0.0
270                           0.2
300                           0.5
330                           0.2